Bonds broken and formed (calculated, gas phase, 298.15 K, bond dissociation enthalpies in kJ/mol, from a machine-learned potential, ±2 kJ/mol):

CC(C)(C)C1CCN(Cl)CC1 + Br -> CC(C)(C)C1CCN(Br)CC1 + Cl; broken N-Cl in CC(C)(C)C1CCN(Cl)CC1 250, Br-H in Br 365; formed N-Br in CC(C)(C)C1CCN(Br)CC1 206, Cl-H in Cl 431; ΔH 615 - 637 = -22 kJ/mol

C=Cc1ccnc(C(=O)O)c1 + ClCl -> C=Cc1ccnc(Cl)c1 + O=C(O)Cl; broken C-C in C=Cc1ccnc(C(=O)O)c1 432, Cl-Cl in ClCl 242; formed C-Cl in C=Cc1ccnc(Cl)c1 389, C-Cl in O=C(O)Cl 352; ΔH 674 - 741 = -67 kJ/mol